Reaction thermochemistry (computed, gas phase, 298.15 K, ±3 kJ/mol)

reaction	type	reaction enthalpy (kJ/mol)
CC(C)CC(=O)OCS + methane, C ⇌ propane, CCC + CCC(=O)OCS	exchange of groups with methane	18.1
CC(C)CC(=O)OCS + water, O ⇌ CC(C)CC(=O)O + OCS	hydrolysis of the C(=O)-O bond	13.4
CC(C)CC(=O)OCS + chlorine, ClCl ⇌ CC(C)CC(=O)OC(S)Cl + hydrogen chloride, Cl	chlorination of a saturated carbon	-106.4
CC(C)CC(=O)OCS + chlorine, ClCl ⇌ CC(C)C(Cl)C(=O)OCS + hydrogen chloride, Cl	chlorination of a saturated carbon	-107.7